Calculated reaction enthalpies from bond strengths (gas phase, 298.15 K, bond dissociation enthalpies in kcal/mol, ±0.6 kcal/mol)

C=Cc1ccc(-c2cccs2)[nH]1 + S → Sc1cccs1 + C=Cc1ccc[nH]1; broken C-C in C=Cc1ccc(-c2cccs2)[nH]1 131.4, S-H in S 90.9; formed C-S in Sc1cccs1 91.9, C-H in C=Cc1ccc[nH]1 119.6; ΔH 222.3 - 211.5 = 10.8 kcal/mol